Computed isomers (isolated molecules, 298.15 K)

C8H12N2S (±0.009 eV):

| isomer | enthalpy above the lowest of these (eV) |
| --- | --- |
| CN(C)[N@@]1C[C@H]1c1cccs1 | 0.048 |
| CN(C)[N@@]1C[C@@H]1c1cccs1 | 0.000 |

C8H15NO3 (±0.02 eV):

| isomer | enthalpy above the lowest of these (eV) |
| --- | --- |
| CCCC(=O)OC(=O)CN(C)C | 1.315 |
| CC(C)CC(=O)OC(=O)CCN | 0.784 |
| CC(C)(C)CC(=O)OC(=O)CN | 0.771 |
| CC(=O)OCC(=O)NCC(C)C | 0.516 |
| CC(C)(C)CNC(=O)CC(=O)O | 0.000 |

C4H7NO4S (±0.009 eV):

| isomer | enthalpy above the lowest of these (eV) |
| --- | --- |
| CS(=O)(=O)C/C=C\[N+](=O)[O-] | 0.010 |
| CS(=O)(=O)C/C=C/[N+](=O)[O-] | 0.000 |